Reaction thermochemistry, calculated (isolated molecules, 298.15 K, from a machine-learned potential, ±0.8 kcal/mol)

reaction	ΔH (kcal/mol)
FC1CCN=N1 + ClCl ⇌ FC1N=NCC1Cl + Cl	-26.6
FC1CCN=N1 + ClCl ⇌ FC1CC(Cl)N=N1 + Cl	-27.3
Fc1ccc(C2CCN=N2)cc1 + O[N+](=O)[O-] ⇌ O=[N+]([O-])c1cc(F)ccc1C1CCN=N1 + O	-26.7
Fc1ccc(C2CCN=N2)cc1 + ClCl ⇌ Fc1ccc(C2CCN=N2)c(Cl)c1 + Cl	-29.2
Fc1ccc(C2CCN=N2)cc1 + ClCl ⇌ Fc1ccc(C2CC(Cl)N=N2)cc1 + Cl	-28.4
Fc1ccc(C2CCN=N2)cc1 + ClCl ⇌ Fc1ccc(C2CCN=N2)cc1Cl + Cl	-26.6
Fc1ccc(C2CCN=N2)cc1 + O[N+](=O)[O-] ⇌ O=[N+]([O-])c1cc(C2CCN=N2)ccc1F + O	-23.1
Fc1ccc(C2CCN=N2)cc1 + ClCl ⇌ Fc1ccc(C2N=NCC2Cl)cc1 + Cl	-28.5
N#CC1CCN=N1 + O ⇌ NC(=O)C1CCN=N1	-22.9
N#CC1CCN=N1 + ClCl ⇌ N#CC1N=NCC1Cl + Cl	-26.8
N#CC1CCN=N1 + C ⇌ C#N + CC1CCN=N1	3.7
N#CC1CCN=N1 + ClCl ⇌ N#CC1CC(Cl)N=N1 + Cl	-27.3
N#Cc1ccc(C2CCN=N2)cc1 + O[N+](=O)[O-] ⇌ N#Cc1ccc(C2CCN=N2)c([N+](=O)[O-])c1 + O	-26.0
N#Cc1ccc(C2CCN=N2)cc1 + ClCl ⇌ N#Cc1ccc(C2N=NCC2Cl)cc1 + Cl	-28.0
N#Cc1ccc(C2CCN=N2)cc1 + C ⇌ C#N + Cc1ccc(C2CCN=N2)cc1	8.8
N#Cc1ccc(C2CCN=N2)cc1 + O[N+](=O)[O-] ⇌ N#Cc1ccc(C2CCN=N2)cc1[N+](=O)[O-] + O	-23.5
N#Cc1ccc(C2CCN=N2)cc1 + O ⇌ NC(=O)c1ccc(C2CCN=N2)cc1	-17.7
N#Cc1ccc(C2CCN=N2)cc1 + ClCl ⇌ N#Cc1ccc(C2CCN=N2)c(Cl)c1 + Cl	-28.8
N#Cc1ccc(C2CCN=N2)cc1 + ClCl ⇌ N#Cc1ccc(C2CC(Cl)N=N2)cc1 + Cl	-28.2
N#Cc1ccc(C2CCN=N2)cc1 + ClCl ⇌ N#Cc1ccc(C2CCN=N2)cc1Cl + Cl	-27.2